# Proton affinities, computed (gas phase, 298.15 K, ±1.9 kJ/mol)

## NCc1ccc(O)s1

{"ion_formed": "[NH3+]Cc1ccc(O)s1", "atom": "N", "proton_affinity_kj_per_mol": 922.0}
{"ion_formed": "NCc1ccc([OH2+])s1", "atom": "O", "proton_affinity_kj_per_mol": 746.1}

## COC1C=COC1

{"ion_formed": "C[OH+]C1C=COC1", "atom": "O", "proton_affinity_kj_per_mol": 827.5}
{"ion_formed": "COC1C=C[OH+]C1", "atom": "O", "proton_affinity_kj_per_mol": 778.0}

## CC(C)(C)C1CC(C(N)=O)CCC1=O

{"ion_formed": "CC(C)(C)C1CC(C(N)=[OH+])CCC1=O", "atom": "O", "proton_affinity_kj_per_mol": 874.3}

## O=CCSSCCO

{"ion_formed": "OCCSSCC=[OH+]", "atom": "O", "proton_affinity_kj_per_mol": 851.7}
{"ion_formed": "O=CCSSCC[OH2+]", "atom": "O", "proton_affinity_kj_per_mol": 850.9}
{"ion_formed": "O=CCS[SH+]CCO", "atom": "S", "proton_affinity_kj_per_mol": 819.6}
{"ion_formed": "O=CC[SH+]SCCO", "atom": "S", "proton_affinity_kj_per_mol": 811.3}

## Oc1ccc(-c2ccccc2)nn1

{"ion_formed": "Oc1ccc(-c2ccccc2)[nH+]n1", "atom": "N", "proton_affinity_kj_per_mol": 946.3}
{"ion_formed": "Oc1ccc(-c2ccccc2)n[nH+]1", "atom": "N", "proton_affinity_kj_per_mol": 923.2}
{"ion_formed": "[OH2+]c1ccc(-c2ccccc2)nn1", "atom": "O", "proton_affinity_kj_per_mol": 717.5}

## CC(=O)NC=CCl

{"ion_formed": "CC(=[OH+])NC=CCl", "atom": "O", "proton_affinity_kj_per_mol": 866.6}

## FC(F)(F)c1cnc(C(F)(F)F)nc1

{"ion_formed": "FC(F)(F)c1cnc(C(F)(F)F)[nH+]c1", "atom": "N", "proton_affinity_kj_per_mol": 818.1}

## CSCCC(C)F

{"ion_formed": "C[SH+]CCC(C)F", "atom": "S", "proton_affinity_kj_per_mol": 859.1}

## C=CC(O)C=C

{"ion_formed": "C=CC([OH2+])C=C", "atom": "O", "proton_affinity_kj_per_mol": 807.0}

## NC(=O)c1cc(O)cc(Cl)n1

{"ion_formed": "NC(=O)c1cc(O)cc(Cl)[nH+]1", "atom": "N", "proton_affinity_kj_per_mol": 906.8}
{"ion_formed": "NC(=[OH+])c1cc(O)cc(Cl)n1", "atom": "O", "proton_affinity_kj_per_mol": 883.8}
{"ion_formed": "NC(=O)c1cc([OH2+])cc(Cl)n1", "atom": "O", "proton_affinity_kj_per_mol": 682.4}